Reaction energies, calculated (isolated molecules, 298.15 K, ±1.8 to 4 kJ/mol):

reaction: heat of reaction (kJ/mol), ΔG (kJ/mol)
C=CC(OC(C)=O)S(C)=O + O → CC(=O)OC(CCO)S(C)=O: -53, -2
C=CC(OC(C)=O)S(C)=O + C → C=CC(OC=O)S(C)=O + CC: 45, 42
C=CC(OC(C)=O)S(C)=O + C=CC=C → CC(=O)OC(C1CC=CCC1)S(C)=O: -171, -110
C=CC(OC(C)=O)S(C)=O + ClCl → C=CC(OC(=O)CCl)S(C)=O + Cl: -94, -92
C=CC(OC(C)=O)S(C)=O + ClCl → C=CC(OC(C)=O)S(=O)CCl + Cl: -104, -101
C=CC(OC(C)=O)S(C)=O + Cl → CC(=O)OC(CCCl)S(C)=O: -69, -24
C=CC(OC(C)=O)S(C)=O + Cl → CC(=O)OC(C(C)Cl)S(C)=O: -70, -22
C=CC(OC(C)=O)S(C)=O + Br → CC(=O)OC(C(C)Br)S(C)=O: -77, -31
N#CC(NC(=O)c1ccccc1)C(F)(F)F + C → CC(C#N)NC(=O)c1ccccc1 + FC(F)F: 4, -4
N#CC(NC(=O)c1ccccc1)C(F)(F)F + O → N#CC(N)C(F)(F)F + O=C(O)c1ccccc1: 9, 2
N#CC(NC(=O)c1ccccc1)C(F)(F)F + ClCl → N#CC(NC(=O)c1ccc(Cl)cc1)C(F)(F)F + Cl: -120, -117
N#CC(NC(=O)c1ccccc1)C(F)(F)F + O[N+](=O)[O-] → N#CC(NC(=O)c1cccc([N+](=O)[O-])c1)C(F)(F)F + O: -119, -112
N#CC(NC(=O)c1ccccc1)C(F)(F)F + ClCl → N#CC(Cl)(NC(=O)c1ccccc1)C(F)(F)F + Cl: -79, -74
N#CC(NC(=O)c1ccccc1)C(F)(F)F + ClCl → N#CC(NC(=O)c1cccc(Cl)c1)C(F)(F)F + Cl: -119, -116
N#CC(NC(=O)c1ccccc1)C(F)(F)F + O[N+](=O)[O-] → N#CC(NC(=O)c1ccccc1[N+](=O)[O-])C(F)(F)F + O: -100, -93
N#CC(NC(=O)c1ccccc1)C(F)(F)F + O → NC(=O)C(NC(=O)c1ccccc1)C(F)(F)F: -104, -55
Cc1cccc2c1CCC(C(=O)C(N)=O)(N(C)C)C2 + ClCl → Cc1cccc2c1CCC(C(=O)C(N)=O)(N(C)C)C2Cl + Cl: -127, -125
Cc1cccc2c1CCC(C(=O)C(N)=O)(N(C)C)C2 + C#N → Cc1cccc2c1CCC(N(C)C)(C(O)(C#N)C(N)=O)C2: -51, 0
Cc1cccc2c1CCC(C(=O)C(N)=O)(N(C)C)C2 + ClCl → Cc1c(Cl)ccc2c1CCC(C(=O)C(N)=O)(N(C)C)C2 + Cl: -121, -119
Cc1cccc2c1CCC(C(=O)C(N)=O)(N(C)C)C2 + CO → COC(O)(C(N)=O)C1(N(C)C)CCc2c(C)cccc2C1: -44, 16
Cc1cccc2c1CCC(C(=O)C(N)=O)(N(C)C)C2 + O → Cc1cccc2c1CCC(C(=O)C(=O)O)(N(C)C)C2 + N: 18, 18
Cc1cccc2c1CCC(C(=O)C(N)=O)(N(C)C)C2 + C → CC(N)=O + Cc1cccc2c1CCC(C=O)(N(C)C)C2: 19, 1
Cc1cccc2c1CCC(C(=O)C(N)=O)(N(C)C)C2 + ClCl → Cc1cccc2c1CC(Cl)C(C(=O)C(N)=O)(N(C)C)C2 + Cl: -124, -121
Cc1cccc2c1CCC(C(=O)C(N)=O)(N(C)C)C2 + O → Cc1cccc2c1CCC(N(C)C)(C(O)(O)C(N)=O)C2: -34, 22
NCc1cncc(Br)c1 + C → CN + Cc1cncc(Br)c1: 17, 7
NCc1cncc(Br)c1 + ClCl → NC(Cl)c1cncc(Br)c1 + Cl: -138, -133
NCc1cncc(Br)c1 + O[N+](=O)[O-] → NCc1cncc(Br)c1[N+](=O)[O-] + O: -94, -87
NCc1cncc(Br)c1 + ClCl → NCc1cnc(Cl)c(Br)c1 + Cl: -120, -118
NCc1cncc(Br)c1 + O[N+](=O)[O-] → NCc1cc(Br)cnc1[N+](=O)[O-] + O: -113, -106
NCc1cncc(Br)c1 + ClCl → NCc1cncc(Br)c1Cl + Cl: -116, -112
NCc1cncc(Br)c1 + Cl → NCc1cncc(Cl)c1 + Br: 5, 5
OB(O)C1C=CC=CC=C1 + [H][H] → OB(O)C1C=CC=CCC1: -95, -59
OB(O)C1C=CC=CC=C1 + Br → OB(O)C1C=CC=CC(Br)C1: -45, -1
OB(O)C1C=CC=CC=C1 + C=C → OB(O)C1C=CC2C=CC1CC2: -118, -62
OB(O)C1C=CC=CC=C1 + [H][H] → OB(O)C1C=CCCC=C1: -77, -42
OB(O)C1C=CC=CC=C1 + Cl → OB(O)C1C=CCC(Cl)C=C1: -22, 23
OB(O)C1C=CC=CC=C1 + ClCl → OB(O)C1(Cl)C=CC=CC=C1 + Cl: -120, -117
OB(O)C1C=CC=CC=C1 + Cl → OB(O)C1C=CC=CCC1Cl: -38, 6
OB(O)C1C=CC=CC=C1 + BrBr → OB(O)C1C=CC(Br)C(Br)C=C1: -72, -25
C=CCCC(C)OC(=O)CC(F)(F)F + ClCl → C=CCCC(C)OC(=O)C(Cl)C(F)(F)F + Cl: -90, -87
C=CCCC(C)OC(=O)CC(F)(F)F + Cl → CC(Cl)CCC(C)OC(=O)CC(F)(F)F: -74, -28
C=CCCC(C)OC(=O)CC(F)(F)F + O → CC(O)CCC(C)OC(=O)CC(F)(F)F: -48, -2
C=CCCC(C)OC(=O)CC(F)(F)F + C=CC=C → CC(CCC1CC=CCC1)OC(=O)CC(F)(F)F: -161, -96
C=CCCC(C)OC(=O)CC(F)(F)F + O → C=CCCC(C)O + O=C(O)CC(F)(F)F: 24, 15
C=CCCC(C)OC(=O)CC(F)(F)F + BrBr → CC(CCC(Br)CBr)OC(=O)CC(F)(F)F: -120, -67
C=CCCC(C)OC(=O)CC(F)(F)F + O → CC(CCCCO)OC(=O)CC(F)(F)F: -30, 15
C=CCCC(C)OC(=O)CC(F)(F)F + Br → CC(CCCCBr)OC(=O)CC(F)(F)F: -68, -24
FCC=CS + C → C=CS + CCF: 12, 5
FCC=CS + O → OC(S)CCF: -52, -4
FCC=CS + C=CC=C → FCC1CC=CCC1S: -173, -109
FCC=CS + Cl → FCC(Cl)CS: -64, -18
FCC=CS + ClCl → FC(Cl)C=CS + Cl: -128, -126
FCC=CS + Cl → FCCC(S)Cl: -58, -13
FCC=CS + BrBr → FCC(Br)C(S)Br: -100, -51
FCC=CS + C → CC=CS + CF: 19, 14
C=CC(O)C(=O)OCC(C)=O + BrBr → CC(=O)COC(=O)C(O)C(Br)CBr: -123, -72
C=CC(O)C(=O)OCC(C)=O + O → C=CC(O)C(=O)OCC(C)(O)O: -28, 25
C=CC(O)C(=O)OCC(C)=O + NO → C=CC(O)C(=O)OCC(C)=NO + O: -45, -36
C=CC(O)C(=O)OCC(C)=O + ClCl → C=CC(O)C(=O)OC(Cl)C(C)=O + Cl: -110, -108
C=CC(O)C(=O)OCC(C)=O + [H][H] → C=CC(O)C(=O)OCC(C)O: -64, -27
C=CC(O)C(=O)OCC(C)=O + C → C=CC(O)C(=O)OCC=O + CC: 45, 43
C=CC(O)C(=O)OCC(C)=O + [H][H] → CCC(O)C(=O)OCC(C)=O: -134, -98
C=CC(O)C(=O)OCC(C)=O → C=CC(=O)C(=O)OCC(C)=O + [H][H]: 84, 47
O=C(O)c1ccccc1 + CN → CNC(=O)c1ccccc1 + O: -23, -21
O=C(O)c1ccccc1 + O[N+](=O)[O-] → O=C(O)c1cccc([N+](=O)[O-])c1 + O: -122, -116
O=C(O)c1ccccc1 + ClCl → O=C(O)c1cccc(Cl)c1 + Cl: -120, -118
O=C(O)c1ccccc1 + ClCl → O=C(O)c1ccc(Cl)cc1 + Cl: -122, -120
O=C(O)c1ccccc1 + C → Cc1ccccc1 + O=CO: 42, 31
O=C(O)c1ccccc1 → c1ccccc1 + O=C=O: -17, -55
O=C(O)c1ccccc1 + CO → COC(=O)c1ccccc1 + O: -21, -16
O=C(O)c1ccccc1 + O[N+](=O)[O-] → O=C(O)c1ccc([N+](=O)[O-])cc1 + O: -121, -116
NCC(O)C(O)CC=O + ClCl → NCC(O)C(O)(Cl)CC=O + Cl: -139, -135
NCC(O)C(O)CC=O + NO → NCC(O)C(O)CC=NO + O: -50, -43
NCC(O)C(O)CC=O → NCC(O)C=CC=O + O: 46, -3
NCC(O)C(O)CC=O + O → NCC(O)C(O)CC(O)O: -26, 22
NCC(O)C(O)CC=O + C → CC(O)C(O)CC=O + CN: 26, 18
NCC(O)C(O)CC=O + CN → CN=CCC(O)C(O)CN + O: -25, -19
NCC(O)C(O)CC=O + CO → COC(O)CC(O)C(O)CN: -44, 13
NCC(O)C(O)CC=O + C → CC(O)CN + O=CCCO: 30, 20
CSCOC(=S)Cc1cccs1 + ClCl → CSCOC(=S)Cc1sccc1Cl + Cl: -120, -116
CSCOC(=S)Cc1cccs1 + O[N+](=O)[O-] → CSCOC(=S)Cc1cc([N+](=O)[O-])cs1 + O: -119, -112
CSCOC(=S)Cc1cccs1 + ClCl → S=C(Cc1cccs1)OCSCCl + Cl: -106, -103
CSCOC(=S)Cc1cccs1 + ClCl → CSCOC(=S)C(Cl)c1cccs1 + Cl: -106, -104
CSCOC(=S)Cc1cccs1 + C → CSCOC(C)=S + Cc1cccs1: 11, -5
CSCOC(=S)Cc1cccs1 + C → CCc1cccs1 + CSCOC=S: 38, 25
CSCOC(=S)Cc1cccs1 + O[N+](=O)[O-] → CSCOC(=S)Cc1sccc1[N+](=O)[O-] + O: -120, -112
CSCOC(=S)Cc1cccs1 + OO → CS(=O)COC(=S)Cc1cccs1 + O: -200, -194
NCCCc1cccc(C(N)=O)c1 + C → CCN + CCc1cccc(C(N)=O)c1: 16, 5
NCCCc1cccc(C(N)=O)c1 + ClCl → NC(=O)c1cccc(CCC(N)Cl)c1 + Cl: -156, -151
NCCCc1cccc(C(N)=O)c1 + O[N+](=O)[O-] → NCCCc1cc(C(N)=O)ccc1[N+](=O)[O-] + O: -114, -108
NCCCc1cccc(C(N)=O)c1 + O[N+](=O)[O-] → NCCCc1cccc(C(N)=O)c1[N+](=O)[O-] + O: -107, -99
NCCCc1cccc(C(N)=O)c1 + C → CCCN + Cc1cccc(C(N)=O)c1: 16, 2
NCCCc1cccc(C(N)=O)c1 + O → N + NCCCc1cccc(C(=O)O)c1: -1, 0
NCCCc1cccc(C(N)=O)c1 + ClCl → NCCCc1cc(C(N)=O)ccc1Cl + Cl: -128, -125
NCCCc1cccc(C(N)=O)c1 + ClCl → NCCCc1cccc(C(N)=O)c1Cl + Cl: -108, -106